Electron affinities of radicals (calculated, isolated molecules, 298.15 K, machine-learned potential, ±0.02 eV)

radical: anion; electron affinity (eV)
- C=CC1C[CH]C(=O)C(C(C)=O)C1: C=CC1C[CH-]C(=O)C(C(C)=O)C1; 2.132
- C=CC1CCC(=O)[C](C(C)=O)C1: C=CC1CCC(=O)[C-](C(C)=O)C1; 2.689
- [CH2]C(=O)C1CC(C=C)CCC1=O: C=CC1CCC(=O)C(C([CH2-])=O)C1; 2.379
- [C]#CCC(=O)Br: [C-]#CCC(=O)Br; 3.514
- C#C[CH]C(=O)Br: C#C[CH-]C(=O)Br; 2.947